Distorted molecules, calculated positions (Å), displacements from the relaxed shape (Å), forces (eV/Å, ±0.009) and work on the way back, half of force times distance (eV). Atoms in the order of the SMILES, hydrogens last

C=C[C@H](CCO)O/C=C/P(C)C

29
positions, displacements, forces, work
C 1.814 0.741 -1.975 0.000 0.000 0.000 0.031 -0.034 -0.041 0.000
C 1.663 1.188 -0.732 0.000 0.000 0.000 0.005 -0.050 -0.220 0.000
C 0.339 1.559 -0.136 0.000 0.000 0.000 0.555 2.309 -2.149 0.000
C 0.174 3.069 -0.043 0.000 0.000 0.000 0.023 0.862 -1.466 0.000
C -1.127 3.500 0.619 0.000 0.000 0.000 0.062 -0.129 0.062 0.000
O -1.088 3.407 2.029 0.000 0.000 0.000 -0.195 0.226 0.118 0.000
O 0.268 1.317 1.172 0.043 0.266 -0.031 -1.048 -7.415 3.486 1.063
C 0.008 -0.279 1.362 0.000 0.000 0.000 0.496 2.566 0.205 0.000
C -0.126 -1.222 0.422 0.000 0.000 0.000 0.178 1.121 -0.020 0.000
P -0.432 -2.925 0.939 0.000 0.000 0.000 -0.074 -0.328 0.182 0.000
C 0.844 -3.780 -0.072 0.000 0.000 0.000 0.044 0.122 -0.051 0.000
C -1.897 -3.302 -0.108 0.000 0.000 0.000 0.016 0.101 -0.039 0.000
H 0.958 0.569 -2.617 0.000 0.000 0.000 0.005 0.006 0.000 0.000
H 2.790 0.539 -2.389 0.000 0.000 0.000 0.021 -0.011 -0.024 0.000
H 2.523 1.353 -0.093 0.000 0.000 0.000 -0.015 0.018 0.023 0.000
H -0.477 1.143 -0.735 0.000 0.000 0.000 -0.143 -0.117 0.083 0.000
H 0.216 3.458 -1.062 0.000 0.000 0.000 -0.037 0.293 -0.048 0.000
H 1.013 3.498 0.509 0.000 0.000 0.000 0.009 -0.088 -0.021 0.000
H -1.959 2.912 0.212 0.000 0.000 0.000 -0.008 0.003 -0.007 0.000
H -1.323 4.547 0.393 0.000 0.000 0.000 0.013 0.002 -0.003 0.000
H -0.763 2.527 2.236 0.000 0.000 0.000 -0.002 0.081 -0.091 0.000
H -0.060 -0.524 2.415 0.000 0.000 0.000 0.083 0.452 -0.012 0.000
H -0.035 -0.988 -0.632 0.000 0.000 0.000 0.004 0.015 -0.062 0.000
H 0.692 -4.857 -0.010 0.000 0.000 0.000 -0.031 0.010 0.030 0.000
H 0.802 -3.477 -1.121 0.000 0.000 0.000 0.002 -0.010 0.027 0.000
H 1.832 -3.551 0.323 0.000 0.000 0.000 0.004 -0.010 -0.002 0.000
H -2.765 -2.769 0.276 0.000 0.000 0.000 -0.018 0.001 -0.002 0.000
H -1.734 -3.016 -1.149 0.000 0.000 0.000 -0.012 -0.016 0.015 0.000
H -2.106 -4.371 -0.065 0.000 0.000 0.000 0.034 0.018 0.027 0.000

Sum of the work: 1.063 eV. Energy above the relaxed shape: 1.253 eV

COc1ccc(CC(=O)SCC(C)C)cc1

34
positions, displacements, forces, work
C -1.261 -3.830 3.302 0.000 0.000 0.000 0.004 0.022 -0.011 0.000
O -0.036 -3.598 2.634 0.000 0.000 0.000 -0.009 -0.005 0.001 0.000
C 0.288 -2.303 2.379 0.000 0.000 0.000 0.004 0.006 0.002 0.000
C -0.495 -1.211 2.733 0.000 0.000 0.000 -0.019 0.015 -0.006 0.000
C -0.056 0.076 2.419 0.000 0.000 0.000 0.005 -0.001 0.009 0.000
C 1.150 0.291 1.768 0.000 0.000 0.000 -0.009 -0.007 0.021 0.000
C 1.602 1.682 1.402 0.000 0.000 0.000 0.011 0.007 -0.029 0.000
C 1.388 1.909 -0.082 0.000 0.000 0.000 -0.002 -0.007 0.025 0.000
O 2.190 1.590 -0.924 0.000 0.000 0.000 0.016 -0.011 -0.020 0.000
S -0.188 2.630 -0.450 0.000 0.000 0.000 -0.021 -0.018 -0.030 0.000
C -0.143 2.519 -2.251 0.000 0.000 0.000 -0.004 0.010 -0.084 0.000
C -0.466 1.132 -2.799 0.000 0.000 0.000 -0.784 -0.171 0.642 0.000
C -0.340 1.106 -4.282 -0.103 -0.028 0.024 4.507 1.246 -0.800 0.259
C -1.891 0.712 -2.467 0.000 0.000 0.000 -0.140 0.014 0.426 0.000
C 1.923 -0.821 1.415 0.000 0.000 0.000 0.024 0.050 -0.029 0.000
C 1.501 -2.101 1.715 0.000 0.000 0.000 -0.021 -0.052 0.014 0.000
H -1.342 -4.905 3.413 0.000 0.000 0.000 0.000 -0.016 0.001 0.000
H -2.105 -3.459 2.718 0.000 0.000 0.000 0.007 -0.003 0.005 0.000
H -1.268 -3.360 4.287 0.000 0.000 0.000 0.000 -0.002 0.000 0.000
H -1.437 -1.338 3.243 0.000 0.000 0.000 0.019 0.000 -0.005 0.000
H -0.674 0.922 2.693 0.000 0.000 0.000 0.006 -0.007 -0.004 0.000
H 1.044 2.423 1.974 0.000 0.000 0.000 -0.007 0.005 0.012 0.000
H 2.666 1.809 1.596 0.000 0.000 0.000 -0.003 0.002 0.005 0.000
H -0.868 3.253 -2.608 0.000 0.000 0.000 0.002 0.002 0.000 0.000
H 0.853 2.834 -2.559 0.000 0.000 0.000 0.013 -0.008 -0.020 0.000
H 0.231 0.428 -2.342 0.000 0.000 0.000 0.027 -0.021 -0.100 0.000
H 0.789 1.409 -4.550 0.000 0.000 0.000 -2.171 -0.577 0.454 0.000
H -0.435 0.149 -4.728 0.000 0.000 0.000 -0.515 -0.907 -0.244 0.000
H -0.906 1.846 -4.794 0.000 0.000 0.000 -0.899 0.480 -0.293 0.000
H -2.099 -0.281 -2.864 0.000 0.000 0.000 0.013 -0.012 -0.001 0.000
H -2.607 1.407 -2.913 0.000 0.000 0.000 0.029 -0.009 0.007 0.000
H -2.060 0.690 -1.392 0.000 0.000 0.000 -0.073 -0.020 0.042 0.000
H 2.858 -0.672 0.891 0.000 0.000 0.000 -0.014 -0.006 0.011 0.000
H 2.094 -2.965 1.448 0.000 0.000 0.000 0.005 0.001 -0.001 0.000

Sum of the work: 0.259 eV. Energy above the relaxed shape: 0.282 eV

CC(=O)C[C@H](C#N)Cc1ccccc1

27
positions, displacements, forces, work
C -2.704 0.101 1.626 0.000 0.000 0.000 -0.007 0.023 -0.013 0.000
C -1.903 1.124 0.869 0.000 0.000 0.000 0.001 0.034 0.030 0.000
O -1.567 2.180 1.360 0.000 0.000 0.000 0.000 -0.033 -0.017 0.000
C -1.539 0.759 -0.554 0.000 0.000 0.000 0.052 -0.028 0.036 0.000
C -0.427 1.636 -1.128 0.000 0.000 0.000 0.026 -0.050 -0.037 0.000
C -0.259 1.321 -2.551 0.000 0.000 0.000 0.037 -0.039 -0.077 0.000
N -0.116 1.054 -3.668 0.000 0.000 0.000 -0.059 0.044 0.041 0.000
C 0.919 1.495 -0.377 0.000 0.000 0.000 0.118 -0.192 -0.487 0.000
C 1.300 0.067 -0.102 0.000 0.000 0.000 -2.325 3.002 6.035 0.000
C 1.738 -0.883 -0.817 -0.043 -0.119 0.299 1.856 5.979 -13.899 2.474
C 2.074 -2.097 -0.858 0.000 0.000 0.000 1.152 -6.819 2.712 0.000
C 1.897 -2.620 0.420 0.000 0.000 0.000 0.252 -1.512 0.627 0.000
C 1.431 -1.799 1.440 0.000 0.000 0.000 -0.032 -0.057 0.156 0.000
C 1.134 -0.465 1.177 0.000 0.000 0.000 -0.520 0.635 1.466 0.000
H -3.539 -0.254 1.024 0.000 0.000 0.000 -0.007 -0.001 0.001 0.000
H -2.065 -0.759 1.830 0.000 0.000 0.000 0.013 -0.022 0.009 0.000
H -3.061 0.523 2.560 0.000 0.000 0.000 -0.001 -0.001 0.001 0.000
H -2.446 0.859 -1.154 0.000 0.000 0.000 -0.016 0.005 -0.022 0.000
H -1.257 -0.296 -0.596 0.000 0.000 0.000 -0.018 0.021 -0.008 0.000
H -0.736 2.680 -1.060 0.000 0.000 0.000 0.018 0.000 0.018 0.000
H 1.691 1.991 -0.966 0.000 0.000 0.000 0.024 -0.036 -0.033 0.000
H 0.819 2.035 0.562 0.000 0.000 0.000 0.034 -0.127 0.035 0.000
H 1.920 -0.367 -2.113 0.000 0.000 0.000 -0.443 -1.248 3.227 0.000
H 2.444 -2.729 -1.653 0.000 0.000 0.000 -0.100 0.551 -0.170 0.000
H 2.128 -3.656 0.619 0.000 0.000 0.000 -0.024 -0.082 0.195 0.000
H 1.303 -2.193 2.438 0.000 0.000 0.000 0.003 0.018 -0.042 0.000
H 0.778 0.175 1.975 0.000 0.000 0.000 -0.036 -0.067 0.214 0.000

Sum of the work: 2.474 eV. Energy above the relaxed shape: 2.887 eV